## Vibrations of N#CC[C@H](O)CC(=O)CC1CCC1, C10H15NO2, computed (isolated molecules, harmonic)

Frequencies (harmonic, cm-1): 26, 30, 68, 82, 95, 95, 148, 168, 221, 255, 328, 345, 370, 394, 426, 442, 495, 546, 585, 627, 704, 764, 796, 809, 857, 892, 914, 926, 938, 953, 967, 986, 1026, 1046, 1076, 1098, 1125, 1140, 1156, 1196, 1206, 1224, 1253, 1259, 1261, 1274, 1281, 1289, 1300, 1332, 1342, 1370, 1406, 1420, 1439, 1452, 1462, 1481, 1484, 1492, 1519, 1754, 2300, 3013, 3015, 3030, 3047, 3050, 3052, 3071, 3072, 3080, 3081, 3115, 3125, 3126, 3136, 3757
Zero-point energy: 6.477 eV
Entropy at 298.15 K (vibrations below 60 cm^-1 counted as 60): 492.1 J/(mol K)
Rotational constants (GHz): 1.871, 0.309, 0.277